Calculated forces (±0.009 eV/Å), one bond to hydrogen stretched or pressed. Atoms in the order of the SMILES, hydrogens last

molecule	bond	relaxed length (Å)	length (Å)	force on H, away from its neighbour (eV/Å)	energy above the relaxed shape (eV)
NC(=O)/C=C/C(=O)OCc1ccncc1	C12–H23	1.082	1.189	-2.754	0.165